Conformers (computed, isolated molecules, atoms numbered as in the SMILES, hydrogens last, from a machine-learned potential, ±0.1 kcal/mol)

**O=C(O)C1CCN(Cc2ccccc2)CC1**

conformer,shape,relative energy (kcal/mol)
1,O1-C2-O3-H17 1°; O1-C2-C4-C5 11°; C6-N7-C8-C9 -170°; N7-C8-C9-C10 -132°; C2 on C4 equatorial; C8 on N7 equatorial,0.00
2,O1-C2-O3-H17 1°; O1-C2-C4-C5 10°; C6-N7-C8-C9 -172°; N7-C8-C9-C10 -128°; C2 on C4 equatorial; C8 on N7 equatorial,0.01
3,O1-C2-O3-H17 1°; O1-C2-C4-C5 12°; C6-N7-C8-C9 -66°; N7-C8-C9-C10 -51°; C2 on C4 equatorial; C8 on N7 equatorial,0.08
4,O1-C2-O3-H17 1°; O1-C2-C4-C5 11°; C6-N7-C8-C9 -67°; N7-C8-C9-C10 -44°; C2 on C4 equatorial; C8 on N7 equatorial,0.09
5,O1-C2-O3-H17 1°; O1-C2-C4-C5 8°; C6-N7-C8-C9 63°; N7-C8-C9-C10 -89°; C2 on C4 equatorial; C8 on N7 equatorial,1.19

**C[C@H](OC[C@H](F)[C@@]1(S)NCCS1)S(N)(=O)=O**

conformer,shape,relative energy (kcal/mol)
1,C1-C2-O3-C4 149°; C2-O3-C4-C5 165°; O3-C4-C5-F6 57°; C4-C5-C7-S8 -64°; C5-C7-S8-H24 66°; hydrogen bond N14-H···N9 2.07 Å,0.00
2,C1-C2-O3-C4 138°; C2-O3-C4-C5 -79°; O3-C4-C5-F6 -78°; C4-C5-C7-S8 53°; C5-C7-S8-H24 60°,6.49
3,C1-C2-O3-C4 152°; C2-O3-C4-C5 -167°; O3-C4-C5-F6 -146°; C4-C5-C7-S8 -62°; C5-C7-S8-H24 59°,6.53
4,C1-C2-O3-C4 152°; C2-O3-C4-C5 -131°; O3-C4-C5-F6 -141°; C4-C5-C7-S8 60°; C5-C7-S8-H24 50°,6.79
5,C1-C2-O3-C4 167°; C2-O3-C4-C5 -68°; O3-C4-C5-F6 -92°; C4-C5-C7-S8 177°; C5-C7-S8-H24 -77°; hydrogen bond N9-H···O15 2.14 Å,7.76